Computed conformers (gas phase, atoms numbered as in the SMILES, hydrogens last, from a machine-learned potential, ±0.4 kJ/mol):

N#C[C@@H]1CC[C@@H](OC(F)(F)F)C1:

{"conformer": "1", "shape": "C5-C6-O7-C8 -149°; C6-O7-C8-F9 -177°", "energy_above_the_lowest_kj_per_mol": 0.00}
{"conformer": "2", "shape": "C5-C6-O7-C8 -99°; C6-O7-C8-F9 -64°", "energy_above_the_lowest_kj_per_mol": 0.15}
{"conformer": "3", "shape": "C5-C6-O7-C8 -98°; C6-O7-C8-F9 177°", "energy_above_the_lowest_kj_per_mol": 0.46}
{"conformer": "4", "shape": "C5-C6-O7-C8 45°; C6-O7-C8-F9 41°", "energy_above_the_lowest_kj_per_mol": 15.02}
{"conformer": "5", "shape": "C5-C6-O7-C8 80°; C6-O7-C8-F9 -161°", "energy_above_the_lowest_kj_per_mol": 15.30}

N#C[C@@H]1CC[C@H](OC(F)(F)F)C1:

{"conformer": "1", "shape": "C5-C6-O7-C8 100°; C6-O7-C8-F9 -55°", "energy_above_the_lowest_kj_per_mol": 0.00}
{"conformer": "2", "shape": "C5-C6-O7-C8 150°; C6-O7-C8-F9 177°", "energy_above_the_lowest_kj_per_mol": 0.28}
{"conformer": "3", "shape": "C5-C6-O7-C8 154°; C6-O7-C8-F9 176°", "energy_above_the_lowest_kj_per_mol": 3.06}
{"conformer": "4", "shape": "C5-C6-O7-C8 94°; C6-O7-C8-F9 64°", "energy_above_the_lowest_kj_per_mol": 3.46}
{"conformer": "5", "shape": "C5-C6-O7-C8 -81°; C6-O7-C8-F9 -79°", "energy_above_the_lowest_kj_per_mol": 14.98}

N#C[C@@H]1CC[C@@H](c2ccc(N)cc2)C1:

{"conformer": "1", "shape": "C5-C6-C7-C8 -123°; C9-C10-N11-H23 27°", "energy_above_the_lowest_kj_per_mol": 0.00}
{"conformer": "2", "shape": "C5-C6-C7-C8 -120°; C9-C10-N11-H23 -27°", "energy_above_the_lowest_kj_per_mol": 0.03}
{"conformer": "3", "shape": "C5-C6-C7-C8 0°; C9-C10-N11-H23 -155°", "energy_above_the_lowest_kj_per_mol": 2.41}
{"conformer": "4", "shape": "C5-C6-C7-C8 -173°; C9-C10-N11-H23 -27°", "energy_above_the_lowest_kj_per_mol": 2.51}

N#C[C@@H]1CC[C@H](c2ccc(N)cc2)C1:

{"conformer": "1", "shape": "C5-C6-C7-C8 115°; C9-C10-N11-H23 -155°", "energy_above_the_lowest_kj_per_mol": 0.00}
{"conformer": "2", "shape": "C5-C6-C7-C8 -59°; C9-C10-N11-H23 -27°", "energy_above_the_lowest_kj_per_mol": 1.43}
{"conformer": "3", "shape": "C5-C6-C7-C8 120°; C9-C10-N11-H23 27°", "energy_above_the_lowest_kj_per_mol": 1.62}
{"conformer": "4", "shape": "C5-C6-C7-C8 -123°; C9-C10-N11-H23 27°", "energy_above_the_lowest_kj_per_mol": 4.80}

N#C[C@@H]1CC[C@H](c2ccc([N+](=O)[O-])cc2)C1:

{"conformer": "1", "shape": "C5-C6-C7-C8 113°; C9-C10-N11-O12 1°", "energy_above_the_lowest_kj_per_mol": 0.00}
{"conformer": "2", "shape": "C5-C6-C7-C8 119°; C9-C10-N11-O12 -180°", "energy_above_the_lowest_kj_per_mol": 3.57}
{"conformer": "3", "shape": "C5-C6-C7-C8 128°; C9-C10-N11-O12 0°", "energy_above_the_lowest_kj_per_mol": 4.32}

N#C[C@@H]1CC[C@@H](c2ccco2)C1:

{"conformer": "1", "shape": "C5-C6-C7-C8 -119°", "energy_above_the_lowest_kj_per_mol": 0.00}
{"conformer": "2", "shape": "C5-C6-C7-C8 -120°", "energy_above_the_lowest_kj_per_mol": 0.61}
{"conformer": "3", "shape": "C5-C6-C7-C8 -4°", "energy_above_the_lowest_kj_per_mol": 0.76}
{"conformer": "4", "shape": "C5-C6-C7-C8 -119°", "energy_above_the_lowest_kj_per_mol": 1.17}
{"conformer": "5", "shape": "C5-C6-C7-C8 119°", "energy_above_the_lowest_kj_per_mol": 1.54}